Computed proton affinities of COc1c[nH]c([N+](=O)[O-])n1 (gas phase, 298.15 K, ±0.02 eV)

{"ion_formed": "COc1c[nH]c([N+](=O)[O-])[nH+]1", "atom": "N", "proton_affinity_ev": 9.092}
{"ion_formed": "C[OH+]c1c[nH]c([N+](=O)[O-])n1", "atom": "O", "proton_affinity_ev": 7.667}